**Calculated weakest bonds of unstable molecules (gas phase, 298.15 K, from a machine-learned potential, ±0.5 kcal/mol)**

molecule                   weakest bond  bond dissociation enthalpy (kcal/mol)
O=[N+]([O-])OCF            N-O           35.4
C#CCO[N+](=O)[O-]          N-O           40.7
O=C(CC(F)F)OO[N+](=O)[O-]  N-O           28.7
C=C(C)COOC(C)=O            O-O           37.3